**Bond dissociation enthalpies, computed (isolated molecules, 298.15 K, ±0.5 kcal/mol)**

CC(C)C1Oc2[nH]ncc2S1:

bond,radicals formed,bond dissociation enthalpy (kcal/mol)
C-C,isopropyl radical (C[CH]C) + [CH]1Oc2[nH]ncc2S1,81.7
N-H,CC(C)C1OC2=C(C=N[N]2)S1 + hydrogen atom ([H]),87.8
C-C,methyl radical ([CH3]) + C[CH]C1Oc2[nH]ncc2S1,88.6
C-H,CC(C)[C]1Oc2[nH]ncc2S1 + hydrogen atom ([H]),89.8
C-H,C[C](C)C1Oc2[nH]ncc2S1 + hydrogen atom ([H]),95.8
C-H,[CH2]C(C)C1Oc2[nH]ncc2S1 + hydrogen atom ([H]),102.4
C-H,CC(C)C1Oc2[nH]n[c]c2S1 + hydrogen atom ([H]),117.4

N#CC(=O)c1nc[nH]n1:

bond,radicals formed,bond dissociation enthalpy (kcal/mol)
C-C,N#C[C]=O + [c]1nc[nH]n1,103.8
C-C,[C]#N + O=[C]c1nc[nH]n1,106.2
N-H,N#CC(=O)C1=N[N]C=N1 + hydrogen atom ([H]),112.8
C-H,N#CC(=O)c1n[c][nH]n1 + hydrogen atom ([H]),119.2